**Calculated bond dissociation enthalpies (isolated molecules, 298.15 K, some bonds left out, ±0.6 kcal/mol)**

**COC(=O)C1C(COC(=O)Oc2ncn[nH]2)CCCCCN1C#N**

| bond | radicals formed | bond dissociation enthalpy (kcal/mol) |
| --- | --- | --- |
| C-O | COC(=O)C1C(CO[C]=O)CCCCCN1C#N + [O]c1ncn[nH]1 | 76.0 |
| C-C | CO[C]=O + N#CN1[CH]C(COC(=O)Oc2ncn[nH]2)CCCCC1 | 85.7 |
| C-H | COC(=O)[C]1C(COC(=O)Oc2ncn[nH]2)CCCCCN1C#N + [H] (hydrogen atom) | 86.8 |
| C-C | COC(=O)C1[CH]CCCCCN1C#N + [CH2]OC(=O)Oc1ncn[nH]1 | 88.9 |
| C-H | COC(=O)C1C(COC(=O)Oc2ncn[nH]2)C[CH]CCCN1C#N + [H] (hydrogen atom) | 94.4 |
| C-H | COC(=O)C1[C](COC(=O)Oc2ncn[nH]2)CCCCCN1C#N + [H] (hydrogen atom) | 94.5 |
| C-O | [CH2]C1CCCCCN(C#N)C1C(=O)OC + [O]C(=O)Oc1ncn[nH]1 | 94.6 |
| C-H | COC(=O)C1C(COC(=O)Oc2ncn[nH]2)CCCC[CH]N1C#N + [H] (hydrogen atom) | 94.9 |
| C-H | COC(=O)C1C(COC(=O)Oc2ncn[nH]2)CC[CH]CCN1C#N + [H] (hydrogen atom) | 95.8 |
| C-H | COC(=O)C1C(COC(=O)Oc2ncn[nH]2)CCC[CH]CN1C#N + [H] (hydrogen atom) | 96.0 |
| C-H | COC(=O)C1C(COC(=O)Oc2ncn[nH]2)[CH]CCCCN1C#N + [H] (hydrogen atom) | 96.5 |
| C-H | COC(=O)C1C([CH]OC(=O)Oc2ncn[nH]2)CCCCCN1C#N + [H] (hydrogen atom) | 99.1 |
| C-H | [CH2]OC(=O)C1C(COC(=O)Oc2ncn[nH]2)CCCCCN1C#N + [H] (hydrogen atom) | 100.2 |
| C-O | C[O] (methoxy radical) + N#CN1CCCCCC(COC(=O)Oc2ncn[nH]2)C1[C]=O | 100.7 |
| C-O | COC(=O)C1C(C[O])CCCCCN1C#N + O=[C]Oc1ncn[nH]1 | 104.7 |
| N-H | COC(=O)C1C(COC(=O)OC2=NC=N[N]2)CCCCCN1C#N + [H] (hydrogen atom) | 107.3 |
| C-N | COC(=O)C1[N]CCCCCC1COC(=O)Oc1ncn[nH]1 + [C]#N | 107.9 |
| C-O | COC(=O)C1C(COC([O])=O)CCCCCN1C#N + [c]1ncn[nH]1 | 108.1 |
| C-H | COC(=O)C1C(COC(=O)Oc2n[c]n[nH]2)CCCCCN1C#N + [H] (hydrogen atom) | 118.6 |

**COC(=O)C1C(NC(=O)C2CCC2)N1B(O)O**

| bond | radicals formed | bond dissociation enthalpy (kcal/mol) |
| --- | --- | --- |
| C-O | [CH3] (methyl radical) + [O]C(=O)C1C(NC(=O)C2CCC2)N1B(O)O | 94.1 |
| C-C | COC(=O)C1C(N[C]=O)N1B(O)O + [CH]1CCC1 | 94.7 |
| C-H | COC(=O)C1C(NC(=O)[C]2CCC2)N1B(O)O + [H] (hydrogen atom) | 98.9 |
| C-N | COC(=O)C1C([NH])N1B(O)O + O=[C]C1CCC1 | 99.1 |
| C-H | COC(=O)[C]1C(NC(=O)C2CCC2)N1B(O)O + [H] (hydrogen atom) | 99.7 |
| C-C | CO[C]=O + O=C(NC1[CH]N1B(O)O)C1CCC1 | 103.1 |
| C-N | COC(=O)C1[CH]N1B(O)O + [NH]C(=O)C1CCC1 | 105.9 |
| C-H | COC(=O)C1C(NC(=O)C2C[CH]C2)N1B(O)O + [H] (hydrogen atom) | 106.0 |
| C-H | COC(=O)C1C(NC(=O)C2[CH]CC2)N1B(O)O + [H] (hydrogen atom) | 106.2 |
| C-O | C[O] (methoxy radical) + O=[C]C1C(NC(=O)C2CCC2)N1B(O)O | 106.8 |
| C-H | COC(=O)C1[C](NC(=O)C2CCC2)N1B(O)O + [H] (hydrogen atom) | 107.7 |
| N-H | COC(=O)C1C([N]C(=O)C2CCC2)N1B(O)O + [H] (hydrogen atom) | 111.0 |
| B-N | COC(=O)C1[N]C1NC(=O)C1CCC1 + O[B]O | 119.0 |
| O-H | COC(=O)C1C(NC(=O)C2CCC2)N1B([O])O + [H] (hydrogen atom) | 120.9 |
| B-O | COC(=O)C1C(NC(=O)C2CCC2)N1[B]O + [OH] (hydroxyl radical) | 151.1 |

**COC(=O)C1CC(C(=O)Nc2nncs2)c2c(C=O)cccc21**

| bond | radicals formed | bond dissociation enthalpy (kcal/mol) |
| --- | --- | --- |
| C-C | COC(=O)C1C[CH]c2c(C=O)cccc21 + O=[C]Nc1nncs1 | 80.8 |
| C-C | CO[C]=O + O=Cc1cccc2c1C(C(=O)Nc1nncs1)C[CH]2 | 81.5 |
| C-H | COC(=O)[C]1CC(C(=O)Nc2nncs2)c2c(C=O)cccc21 + [H] (hydrogen atom) | 82.5 |
| C-O | [CH3] (methyl radical) + [O]C(=O)C1CC(C(=O)Nc2nncs2)c2c(C=O)cccc21 | 88.4 |
| C-N | COC(=O)C1CC([C]=O)c2c(C=O)cccc21 + [NH]c1nncs1 | 90.3 |
| C-H | COC(=O)C1C[C](C(=O)Nc2nncs2)c2c(C=O)cccc21 + [H] (hydrogen atom) | 91.9 |
| C-H | COC(=O)C1CC(C(=O)Nc2nncs2)c2c([C]=O)cccc21 + [H] (hydrogen atom) | 92.6 |
| C-H | COC(=O)C1[CH]C(C(=O)Nc2nncs2)c2c(C=O)cccc21 + [H] (hydrogen atom) | 99.6 |
| C-H | [CH2]OC(=O)C1CC(C(=O)Nc2nncs2)c2c(C=O)cccc21 + [H] (hydrogen atom) | 99.6 |
| C-O | C[O] (methoxy radical) + O=[C]C1CC(C(=O)Nc2nncs2)c2c(C=O)cccc21 | 100.4 |
| N-H | COC(=O)C1CC(C(=O)[N]c2nncs2)c2c(C=O)cccc21 + [H] (hydrogen atom) | 101.5 |
| C-C | COC(=O)C1CC(C(=O)Nc2nncs2)c2[c]cccc21 + [CH]=O (formyl radical) | 102.1 |
| C-H | COC(=O)C1CC(C(=O)Nc2nn[c]s2)c2c(C=O)cccc21 + [H] (hydrogen atom) | 112.9 |
| C-H | COC(=O)C1CC(C(=O)Nc2nncs2)c2c(C=O)c[c]cc21 + [H] (hydrogen atom) | 113.3 |
| C-H | COC(=O)C1CC(C(=O)Nc2nncs2)c2c(C=O)[c]ccc21 + [H] (hydrogen atom) | 113.5 |
| C-H | COC(=O)C1CC(C(=O)Nc2nncs2)c2c1[c]ccc2C=O + [H] (hydrogen atom) | 113.6 |
| C-N | COC(=O)C1CC(C([NH])=O)c2c(C=O)cccc21 + [c]1nncs1 | 118.5 |

**COC(=O)C1CC(CO)N1**

| bond | radicals formed | bond dissociation enthalpy (kcal/mol) |
| --- | --- | --- |
| C-H | COC(=O)[C]1CC(CO)N1 + [H] (hydrogen atom) | 86.2 |
| C-C | COC(=O)C1C[CH]N1 + [CH2]O | 87.1 |
| C-O | [CH3] (methyl radical) + [O]C(=O)C1CC(CO)N1 | 88.5 |
| C-C | CO[C]=O + OCC1C[CH]N1 | 91.8 |
| C-H | COC(=O)C1CC([CH]O)N1 + [H] (hydrogen atom) | 93.3 |
| C-H | COC(=O)C1C[C](CO)N1 + [H] (hydrogen atom) | 96.3 |
| C-O | [CH2]C1CC(C(=O)OC)N1 + [OH] (hydroxyl radical) | 96.7 |
| N-H | COC(=O)C1CC(CO)[N]1 + [H] (hydrogen atom) | 99.0 |
| C-H | [CH2]OC(=O)C1CC(CO)N1 + [H] (hydrogen atom) | 99.6 |
| C-O | C[O] (methoxy radical) + O=[C]C1CC(CO)N1 | 100.4 |
| C-H | COC(=O)C1[CH]C(CO)N1 + [H] (hydrogen atom) | 102.5 |
| O-H | COC(=O)C1CC(C[O])N1 + [H] (hydrogen atom) | 108.6 |

**COC(=O)C1CC(Cl)C1**

| bond | radicals formed | bond dissociation enthalpy (kcal/mol) |
| --- | --- | --- |
| C-Cl | COC(=O)C1C[CH]C1 + [Cl] (chlorine atom) | 86.9 |
| C-O | [CH3] (methyl radical) + [O]C(=O)C1CC(Cl)C1 | 88.1 |
| C-H | COC(=O)[C]1CC(Cl)C1 + [H] (hydrogen atom) | 94.3 |
| C-C | CO[C]=O + ClC1C[CH]C1 | 94.6 |
| C-H | COC(=O)C1C[C](Cl)C1 + [H] (hydrogen atom) | 97.8 |
| C-H | [CH2]OC(=O)C1CC(Cl)C1 + [H] (hydrogen atom) | 99.5 |
| C-O | C[O] (methoxy radical) + O=[C]C1CC(Cl)C1 | 100.6 |
| C-H | COC(=O)C1[CH]C(Cl)C1 + [H] (hydrogen atom) | 101.1 |